## Calculated heats of reaction (isolated molecules, 298.15 K, ±0.9 kcal/mol)

reaction: type; heat of reaction (kcal/mol); Gibbs energy of reaction (kcal/mol)
CC(C)(C)CNC(=O)c1cc(C(C)(C)C)ccc1[N+](=O)[O-] + water, O → CC(C)(C)CNC(=O)c1cccc(C(C)(C)C)c1 + nitric acid, O[N+](=O)[O-]: reverse of the nitration of the aromatic ring with nitric acid; 25.9; 24.4
Cc1cccc2nnccc12 + fluoroform, FC(F)F → FC(F)(F)c1cccc2nnccc12 + methane, C: reverse of the exchange of groups with methane; -3.2; -1.2